Interaction energies, calculated (gas phase, molecules kept rigid in the shapes that they have in contact, zero with the same shapes far apart, ±0.1 kcal/mol)

**Cl and c1ccoc1, Cl···O**

distance (Å),energy (kcal/mol)
2.87,-1.0
3.07,-3.4
3.27,-3.9
3.47,-3.7
3.67,-3.1
3.97,-2.3
4.27,-1.7
4.77,-1.0
5.27,-0.6
6.27,-0.3
7.27,-0.1
9.27,-0.1

**CP(C)[C@@H](O)Cl and NC=O, P···H**

distance (Å),energy (kcal/mol)
2.23,-4.1
2.43,-6.6
2.63,-7.2
2.83,-6.8
3.03,-6.1
3.33,-4.8
3.63,-3.7
4.13,-2.3
4.63,-1.5
5.63,-0.6
6.63,-0.3
8.63,-0.1

**C#CC[P@@H]C=C and c1ccncc1, P···N**

distance (Å),energy (kcal/mol)
3.00,-3.5
3.20,-4.9
3.40,-5.3
3.60,-5.1
3.80,-4.6
4.10,-3.7
4.40,-2.9
4.90,-1.8
5.40,-1.2
6.40,-0.5
7.40,-0.3
9.40,-0.1

**O/N=C/CS and CN, H···N**

distance (Å),energy (kcal/mol)
1.40,-3.0
1.60,-9.4
1.80,-10.8
2.00,-10.1
2.20,-8.6
2.50,-6.3
2.80,-4.5
3.30,-2.6
3.80,-1.5
4.80,-0.6
5.80,-0.3
7.80,-0.1

**N[C@@H](O)CCl and Fc1ccccc1, Cl···C**

distance (Å),energy (kcal/mol)
3.33,-2.1
3.53,-4.1
3.73,-4.5
3.93,-4.3
4.13,-3.8
4.43,-2.9
4.73,-2.2
5.23,-1.4
5.73,-0.9
6.73,-0.4
7.73,-0.2
9.73,-0.1

**S=CC1CCC1 and CBr, C···Br**

distance (Å),energy (kcal/mol)
3.47,-2.0
3.67,-3.4
3.87,-3.8
4.07,-3.6
4.27,-3.2
4.57,-2.5
4.87,-1.9
5.37,-1.2
5.87,-0.8
6.87,-0.4
7.87,-0.2
9.87,-0.1